Vibrations (computed, isolated molecules, harmonic)

**CSC1(O[C@H](C)S(=O)(=O)[C@@H](N)C(C)=O)CSC1, C9H17NO4S3**

Vibrational wavenumbers, cm⁻¹: 19, 32, 43, 56, 82, 92, 110, 118, 120, 142, 160, 173, 185, 207, 230, 248, 258, 273, 287, 295, 319, 343, 358, 397, 416, 445, 485, 500, 519, 562, 581, 628, 636, 707, 726, 741, 756, 784, 834, 863, 885, 896, 945, 966, 977, 980, 981, 1032, 1044, 1080, 1084, 1124, 1139, 1149, 1160, 1172, 1189, 1206, 1224, 1260, 1263, 1267, 1288, 1355, 1358, 1363, 1388, 1405, 1412, 1465, 1474, 1481, 1483, 1489, 1495, 1496, 1506, 1654, 1790, 3046, 3048, 3050, 3054, 3068, 3077, 3083, 3126, 3132, 3141, 3150, 3150, 3152, 3153, 3171, 3497, 3588
Zero-point energy: 701.9 kJ/mol
Entropy at 298.15 K (vibrations below 60 cm^-1 counted as 60): 614.8 J/(mol K)
Rotational constants (GHz): 0.551, 0.253, 0.211

**CN(C)C/C=C/c1ccco1, C9H13NO**

Vibrational wavenumbers, cm⁻¹: 42, 58, 71, 117, 154, 247, 263, 282, 303, 350, 383, 408, 446, 547, 605, 675, 746, 755, 800, 834, 877, 887, 899, 944, 984, 995, 1030, 1054, 1069, 1100, 1120, 1130, 1176, 1188, 1212, 1232, 1278, 1296, 1307, 1316, 1339, 1396, 1427, 1441, 1469, 1489, 1492, 1504, 1506, 1518, 1534, 1609, 1717, 2916, 2930, 2938, 3046, 3076, 3084, 3124, 3133, 3164, 3175, 3257, 3269, 3293
Zero-point energy: 538.5 kJ/mol
Entropy at 298.15 K (vibrations below 60 cm^-1 counted as 60): 437.1 J/(mol K)
Rotational constants (GHz): 3.852, 0.408, 0.403